Reaction energies (computed, isolated molecules, 298.15 K, ±0.04 eV):

| reaction | reaction enthalpy (eV) |
| --- | --- |
| CC(=O)c1c[nH]c2cc(C#N)ccc12 + hydrogen ([H][H]) = CC(O)c1c[nH]c2cc(C#N)ccc12 | -0.443 |
| CC(=O)c1c[nH]c2cc(C#N)ccc12 + chlorine (ClCl) = CC(=O)c1c(Cl)[nH]c2cc(C#N)ccc12 + hydrogen chloride (Cl) | -1.122 |
| CC(=O)c1c[nH]c2cc(C#N)ccc12 + hydrogen cyanide (C#N) = CC(O)(C#N)c1c[nH]c2cc(C#N)ccc12 | -0.282 |
| CC(=O)c1c[nH]c2cc(C#N)ccc12 + chlorine (ClCl) = CC(=O)c1c[nH]c2cc(C#N)c(Cl)cc12 + hydrogen chloride (Cl) | -1.161 |
| CC(=O)c1c[nH]c2cc(C(F)(F)F)ccc12 + water (O) = CC(O)(O)c1c[nH]c2cc(C(F)(F)F)ccc12 | -0.080 |
| CC(=O)c1c[nH]c2cc(C(F)(F)F)ccc12 + methylamine (CN) = CN=C(C)c1c[nH]c2cc(C(F)(F)F)ccc12 + water (O) | 0.018 |
| CC(=O)c1c[nH]c2cc(C(F)(F)F)ccc12 + hydrogen ([H][H]) = CC(O)c1c[nH]c2cc(C(F)(F)F)ccc12 | -0.437 |
| CC(=O)c1c[nH]c2cc(C(F)(F)F)ccc12 + hydroxylamine (NO) = CC(=NO)c1c[nH]c2cc(C(F)(F)F)ccc12 + water (O) | -0.416 |
| CC(=O)c1c[nH]c2cc(C(N)=O)ccc12 + water (O) = CC(O)(O)c1c[nH]c2cc(C(N)=O)ccc12 | -0.065 |
| CC(=O)c1c[nH]c2cc(C(N)=O)ccc12 + nitric acid (O[N+](=O)[O-]) = CC(=O)c1c[nH]c2cc(C(N)=O)cc([N+](=O)[O-])c12 + water (O) | -1.015 |
| CC(=O)c1c[nH]c2cc(C(N)=O)ccc12 + hydroxylamine (NO) = CC(=NO)c1c[nH]c2cc(C(N)=O)ccc12 + water (O) | -0.402 |
| CC(=O)c1c[nH]c2cc(C(N)=O)ccc12 + methane (C) = CC(=O)c1c[nH]c2cc(C)ccc12 + formamide (NC=O) | 0.409 |
| CC(=O)c1c[nH]c2cc(C)ccc12 + hydrogen cyanide (C#N) = Cc1ccc2c(C(C)(O)C#N)c[nH]c2c1 | -0.300 |
| CC(=O)c1c[nH]c2cc(C)ccc12 + methylamine (CN) = CN=C(C)c1c[nH]c2cc(C)ccc12 + water (O) | 0.046 |
| CC(=O)c1c[nH]c2cc(C)ccc12 + methane (C) = acetaldehyde (CC=O) + Cc1ccc2c(C)c[nH]c2c1 | 0.568 |
| CC(=O)c1c[nH]c2cc(C)ccc12 + chlorine (ClCl) = CC(=O)c1c[nH]c2cc(CCl)ccc12 + hydrogen chloride (Cl) | -1.190 |
| CC(=O)c1c[nH]c2cc(C3CC3)ccc12 + chlorine (ClCl) = CC(=O)c1c(Cl)[nH]c2cc(C3CC3)ccc12 + hydrogen chloride (Cl) | -1.142 |
| CC(=O)c1c[nH]c2cc(C3CC3)ccc12 + chlorine (ClCl) = CC(=O)c1c[nH]c2cc(C3CC3)cc(Cl)c12 + hydrogen chloride (Cl) | -1.044 |
| CC(=O)c1c[nH]c2cc(C3CC3)ccc12 + methane (C) = acetaldehyde (CC=O) + Cc1c[nH]c2cc(C3CC3)ccc12 | 0.564 |
| CC(=O)c1c[nH]c2cc(C3CC3)ccc12 + nitric acid (O[N+](=O)[O-]) = CC(=O)c1c([N+](=O)[O-])[nH]c2cc(C3CC3)ccc12 + water (O) | -1.043 |
| CC(=O)c1c[nH]c2cc(C=O)ccc12 + chlorine (ClCl) = CC(=O)c1c[nH]c2c(Cl)c(C=O)ccc12 + hydrogen chloride (Cl) | -1.193 |
| CC(=O)c1c[nH]c2cc(C=O)ccc12 + methylamine (CN) = CN=Cc1ccc2c(C(C)=O)c[nH]c2c1 + water (O) | -0.204 |
| CC(=O)c1c[nH]c2cc(C=O)ccc12 + hydroxylamine (NO) = CC(=NO)c1c[nH]c2cc(C=O)ccc12 + water (O) | -0.409 |
| CC(=O)c1c[nH]c2cc(C=O)ccc12 + hydrogen cyanide (C#N) = CC(O)(C#N)c1c[nH]c2cc(C=O)ccc12 | -0.272 |
| CC(=O)c1c[nH]c2cc(Cl)ccc12 + hydroxylamine (NO) = CC(=NO)c1c[nH]c2cc(Cl)ccc12 + water (O) | -0.407 |
| CC(=O)c1c[nH]c2cc(Cl)ccc12 + nitric acid (O[N+](=O)[O-]) = CC(=O)c1c[nH]c2c([N+](=O)[O-])c(Cl)ccc12 + water (O) | -1.117 |
| CC(=O)c1c[nH]c2cc(Cl)ccc12 + hydrogen cyanide (C#N) = CC(O)(C#N)c1c[nH]c2cc(Cl)ccc12 | -0.290 |
| CC(=O)c1c[nH]c2cc(Cl)ccc12 + methylamine (CN) = CN=C(C)c1c[nH]c2cc(Cl)ccc12 + water (O) | 0.026 |
| CC(=O)c1c[nH]c2cc(F)ccc12 + chlorine (ClCl) = CC(=O)c1c[nH]c2cc(F)c(Cl)cc12 + hydrogen chloride (Cl) | -1.140 |
| CC(=O)c1c[nH]c2cc(F)ccc12 + nitric acid (O[N+](=O)[O-]) = CC(=O)c1c([N+](=O)[O-])[nH]c2cc(F)ccc12 + water (O) | -1.004 |
| CC(=O)c1c[nH]c2cc(F)ccc12 + chlorine (ClCl) = CC(=O)c1c(Cl)[nH]c2cc(F)ccc12 + hydrogen chloride (Cl) | -1.131 |
| CC(=O)c1c[nH]c2cc(F)ccc12 + nitric acid (O[N+](=O)[O-]) = CC(=O)c1c[nH]c2cc(F)cc([N+](=O)[O-])c12 + water (O) | -0.964 |
| CC(=O)c1c[nH]c2cc(O)ccc12 + chlorine (ClCl) = O=C(CCl)c1c[nH]c2cc(O)ccc12 + hydrogen chloride (Cl) | -1.081 |
| CC(=O)c1c[nH]c2cc(O)ccc12 + methanol (CO) = COC(C)(O)c1c[nH]c2cc(O)ccc12 | -0.225 |
| CC(=O)c1c[nH]c2cc(O)ccc12 + hydroxylamine (NO) = CC(=NO)c1c[nH]c2cc(O)ccc12 + water (O) | -0.394 |
| CC(=O)c1c[nH]c2cc(O)ccc12 + methane (C) = acetaldehyde (CC=O) + Cc1c[nH]c2cc(O)ccc12 | 0.571 |
| CC(=O)c1c[nH]c2cc(S)ccc12 + water (O) = CC(O)(O)c1c[nH]c2cc(S)ccc12 | -0.062 |
| CC(=O)c1c[nH]c2cc(S)ccc12 + nitric acid (O[N+](=O)[O-]) = CC(=O)c1c[nH]c2cc(S)c([N+](=O)[O-])cc12 + water (O) | -1.184 |
| CC(=O)c1c[nH]c2cc(S)ccc12 + chlorine (ClCl) = CC(=O)c1c[nH]c2c(Cl)c(S)ccc12 + hydrogen chloride (Cl) | -1.308 |
| CC(=O)c1c[nH]c2cc(S)ccc12 + hydrogen ([H][H]) = CC(O)c1c[nH]c2cc(S)ccc12 | -0.423 |
| CC(=O)c1c[nH]c2cc([N+](=O)[O-])ccc12 + hydrogen cyanide (C#N) = CC(O)(C#N)c1c[nH]c2cc([N+](=O)[O-])ccc12 | -0.283 |
| CC(=O)c1c[nH]c2cc([N+](=O)[O-])ccc12 + methanol (CO) = COC(C)(O)c1c[nH]c2cc([N+](=O)[O-])ccc12 | -0.290 |
| CC(=O)c1c[nH]c2cc([N+](=O)[O-])ccc12 + water (O) = CC(O)(O)c1c[nH]c2cc([N+](=O)[O-])ccc12 | -0.091 |
| CC(=O)c1c[nH]c2cc([N+](=O)[O-])ccc12 + hydrogen ([H][H]) = CC(O)c1c[nH]c2cc([N+](=O)[O-])ccc12 | -0.447 |
| CC(=O)c1ccc2c(-c3ccccc3)c[nH]c2c1 + methane (C) = acetaldehyde (CC=O) + Cc1ccc2c(-c3ccccc3)c[nH]c2c1 | 0.507 |
| CC(=O)c1ccc2c(-c3ccccc3)c[nH]c2c1 + methylamine (CN) = CN=C(C)c1ccc2c(-c3ccccc3)c[nH]c2c1 + water (O) | 0.050 |
| CC(=O)c1ccc2c(-c3ccccc3)c[nH]c2c1 + chlorine (ClCl) = O=C(CCl)c1ccc2c(-c3ccccc3)c[nH]c2c1 + hydrogen chloride (Cl) | -1.054 |
| CC(=O)c1ccc2c(-c3ccccc3)c[nH]c2c1 + methanol (CO) = COC(C)(O)c1ccc2c(-c3ccccc3)c[nH]c2c1 | -0.275 |